# Isomers, calculated (isolated molecules, 298.15 K)

## C16H27NOSi (±0.3 kcal/mol)

isomer                                         relative enthalpy (kcal/mol)
C[Si](C)(C)[C@@H]1CCCCC[C@H](/N=C/c2ccco2)C1   0.0
C[Si](C)(C)[C@@H]1CCCCC[C@@H](/N=C/c2ccco2)C1  0.9
C[Si](C)(C)[C@@H]1CCCCC[C@H](/N=C\c2ccco2)C1   2.5
C[Si](C)(C)[C@@H]1CCCCC[C@@H](/N=C\c2ccco2)C1  3.6

## C11H8N2O (±0.2 kcal/mol)

isomer                     relative enthalpy (kcal/mol)
C#CC/C(=N\O)c1ccc(C#N)cc1  0.0
C#CC/C(=N/O)c1ccc(C#N)cc1  2.0

## C15H18N4O2Si (±0.3 kcal/mol)

isomer                                   relative enthalpy (kcal/mol)
C[Si](C)(C)OCCc1ccc(/C=N/c2ncon2)cc1C#N  0.0
C[Si](C)(C)OCCc1ccc(/C=N\c2ncon2)cc1C#N  6.0

## C7H11ClOS (±0.2 kcal/mol)

isomer                  relative enthalpy (kcal/mol)
C=CO[C@@H](/C=C\SC)CCl  0.0
C=CO[C@@H](/C=C/SC)CCl  1.2

## C16H21BN2O3 (±0.3 kcal/mol)

isomer                                                  relative enthalpy (kcal/mol)
CC(=O)N[C@@]1(/C=C/c2cccc(B(O)O)c2)C[C@H]2NCC[C@H]21    0.0
CC(=O)N[C@@]1(/C=C/c2cccc(B(O)O)c2)C[C@@H]2NCC[C@@H]21  1.4

## C9H17NO2 (±0.2 kcal/mol)

isomer                       relative enthalpy (kcal/mol)
CC(=O)[C@@H]1CNCC[C@H]1CCO   0.0
CC(=O)[C@@H]1CNCC[C@@H]1CCO  0.3

## C7H4FN (±0.4 kcal/mol)

isomer          relative enthalpy (kcal/mol)
N#Cc1ccc(F)cc1  0.0
N#Cc1ccccc1F    1.9
C#Cc1cccnc1F    34.4
C#Cc1cc(F)ccn1  39.2
C#Cc1cnccc1F    39.2
C#Cc1cncc(F)c1  40.3
C#Cc1ccc(F)cn1  41.0
C#Cc1ccncc1F    41.3

## C10H14O3 (±0.2 kcal/mol)

isomer                             relative enthalpy (kcal/mol)
CC(=O)O[C@@H]1CC[C@@H](C2CC2)C1=O  0.0
CC(=O)O[C@@H]1CC[C@H](C2CC2)C1=O   0.5